# Calculated heats of reaction (isolated molecules, 298.15 K, ±4 kJ/mol)

| reaction | reaction enthalpy (kJ/mol) | Gibbs energy of reaction (kJ/mol) |
| --- | --- | --- |
| COc1cccc(C(=O)OCC(C)=O)c1 + nitric acid (O[N+](=O)[O-]) ⇌ COc1ccc([N+](=O)[O-])c(C(=O)OCC(C)=O)c1 + water (O) | -105.0 | -98.7 |